Calculated tautomers (isolated molecules, 298.15 K, ±0.018 eV):

tautomer A	tautomer B	ΔH (A to B) (eV)	ΔG (A to B) (eV)	B at equilibrium (%)
N#CC1C=C(O)N(CO)CC1	N#CC1CCN(CO)C(=O)C1	-0.955	-0.953	>99
C=C1NC=C(C#N)N1	Cc1nc(C#N)c[nH]1	-1.212	-1.223	>99
Cc1ncc(C#N)[nH]1	Cc1nc(C#N)c[nH]1	-0.028	-0.022	70
CC(C)C(CC(F)F)N=O	CC(C)C(CC(F)F)=NO	-0.788	-0.755	>99